Enthalpies of isomers, computed (gas phase, 298.15 K)

C7H14N2 (±0.008 eV)

isomer: ΔH relative to the lowest isomer listed (eV)
C=C(C)[C@H]1N[C@@H]1N(C)C: 0.000
C=C(C)[C@H]1N[C@H]1N(C)C: 0.043

C8H12BrN (±0.02 eV)

C=C(C)CC[C@H](Br)CC#N: 0.000
N#CCCC[C@H](Br)C1CC1: 0.266
N#CC[C@H](Br)CCC1CC1: 0.375
CN(C)/C=C/C=C/C=C\Br: 1.134
C=CC/C=C\N[C@H](Br)C=C: 1.187

C12H23NO3 (±0.011 eV)

CC(=O)N[C@H]1CCCO[C@H]([C@@H](C)O)[C@@H](C)C1: 0.000
CC(=O)N[C@H]1CCCO[C@H]([C@H](C)O)[C@H](C)C1: 0.013
CC(=O)N[C@H]1CCCO[C@H]([C@@H](C)O)[C@H](C)C1: 0.032
CC(=O)N[C@H]1CCCO[C@@H]([C@H](C)O)[C@H](C)C1: 0.042

C10H14O (±0.02 eV)

CCOc1cccc(CC)c1: 0.000
C=C(C)[C@H]1CCC=C1C(C)=O: 0.628

C10H17N3 (±0.02 eV)

Cc1cc(N(C)C)nc(C(C)C)n1: 0.000
c1n[nH]c(CCC2CCCCC2)n1: 0.130
C[C@H](C1CCCCC1)n1cnnc1: 0.582
CN(C)c1nccnc1C(C)(C)C: 0.878
CN(c1ccn[nH]1)C1CCCCC1: 1.024
CN(C)c1cnncc1C(C)(C)C: 1.865

C15H29NO2Si (±0.013 eV)

C[C@H](CCc1ncco1)[C@@H](C(C)(C)CO)[Si](C)(C)C: 0.000
C[C@H](CCc1ncco1)[C@H](C(C)(C)CO)[Si](C)(C)C: 0.116

C11H17F3O2S (±0.012 eV)

CO[C@H]1CC[C@H]2CS[C@H](OC(F)(F)F)C[C@@H]2C1: 0.000
CO[C@H]1CC[C@H]2CS[C@@H](OC(F)(F)F)C[C@H]2C1: 0.118
CO[C@H]1CC[C@H]2CS[C@H](OC(F)(F)F)C[C@H]2C1: 0.133
CO[C@H]1CC[C@H]2CS[C@@H](OC(F)(F)F)C[C@@H]2C1: 0.197

C13H19N5O2S (±0.013 eV)

CO[C@H]1C[C@H]2[C@@H](NN)[C@H](Sc3cccnc3)[C@H]2N1/C=N/O: 0.000
CO[C@H]1C[C@H]2[C@@H](NN)[C@@H](Sc3cccnc3)[C@H]2N1/C=N\O: 0.138
CO[C@H]1C[C@H]2[C@H](NN)[C@H](Sc3cccnc3)[C@@H]2N1/C=N\O: 1.193
CO[C@H]1C[C@H]2[C@@H](NN)[C@@H](Sc3cccnc3)[C@@H]2N1/C=N\O: 1.293